Conformers of O=C(O)CNC[N+](=O)[O-] (computed, gas phase, atoms numbered as in the SMILES, hydrogens last, machine-learned potential, ±0.1 kcal/mol)

conformer,shape,relative energy (kcal/mol)
1,O1-C2-O3-H10 -1°; O1-C2-C4-N5 -15°; C2-C4-N5-C6 168°; C4-N5-C6-N7 -65°; N5-C6-N7-O8 -16°,0.00
2,O1-C2-O3-H10 -1°; O1-C2-C4-N5 16°; C2-C4-N5-C6 88°; C4-N5-C6-N7 -61°; N5-C6-N7-O8 -102°,1.45
3,O1-C2-O3-H10 0°; O1-C2-C4-N5 -148°; C2-C4-N5-C6 177°; C4-N5-C6-N7 65°; N5-C6-N7-O8 -162°,1.60
4,O1-C2-O3-H10 0°; O1-C2-C4-N5 -4°; C2-C4-N5-C6 -68°; C4-N5-C6-N7 -90°; N5-C6-N7-O8 -158°,2.70
5,O1-C2-O3-H10 4°; O1-C2-C4-N5 -163°; C2-C4-N5-C6 81°; C4-N5-C6-N7 -65°; N5-C6-N7-O8 82°,2.81